## Calculated enthalpies of isomers of C11H17F3O2S (isolated molecules, 298.15 K, machine-learned potential, ±1.1 kJ/mol)

isomer,relative enthalpy (kJ/mol)
C=C[C@]1(OCC)CCSC[C@H](OC(F)(F)F)C1,0.0
C=C[C@]1(OCC)CCSC[C@@H](OC(F)(F)F)C1,7.4